**Conformers, computed (gas phase, atoms numbered as in the SMILES, hydrogens last, from a machine-learned potential, ±0.4 kJ/mol)**

**FC(F)[C@@H]1CCOC1**

conformer,shape,energy above the lowest (kJ/mol)
1,F1-C2-C4-C5 -62°,0.0
2,F1-C2-C4-C5 55°,2.9
3,F1-C2-C4-C5 55°,7.9

**CS(=O)(=O)c1nnc(OC(=O)O)o1**

conformer,shape,energy above the lowest (kJ/mol)
1,C1-S2-C5-N6 0°; N7-C8-O9-C10 0°; C8-O9-C10-O11 180°; O9-C10-O12-H17 0°; hydrogen bond O12-H···N7 1.72 Å,0.0
2,C1-S2-C5-N6 3°; N7-C8-O9-C10 -103°; C8-O9-C10-O11 1°; O9-C10-O12-H17 -180°,0.6
3,C1-S2-C5-N6 -7°; N7-C8-O9-C10 102°; C8-O9-C10-O11 0°; O9-C10-O12-H17 1°,7.4

**CSCOC(=O)[C@@H](O)CO**

conformer,shape,energy above the lowest (kJ/mol)
1,C1-S2-C3-O4 71°; S2-C3-O4-C5 85°; C3-O4-C5-O6 2°; O4-C5-C7-O8 -176°; C5-C7-O8-H17 -10°; hydrogen bond O8-H···O6 2.04 Å,0.0
2,C1-S2-C3-O4 -69°; S2-C3-O4-C5 -171°; C3-O4-C5-O6 1°; O4-C5-C7-O8 176°; C5-C7-O8-H17 7°; hydrogen bond O8-H···O6 2.06 Å,7.0
3,C1-S2-C3-O4 69°; S2-C3-O4-C5 174°; C3-O4-C5-O6 -1°; O4-C5-C7-O8 174°; C5-C7-O8-H17 7°; hydrogen bond O8-H···O6 2.07 Å,7.1
4,C1-S2-C3-O4 -71°; S2-C3-O4-C5 -175°; C3-O4-C5-O6 0°; O4-C5-C7-O8 -176°; C5-C7-O8-H17 -4°; hydrogen bond O8-H···O6 2.06 Å,10.4
5,C1-S2-C3-O4 -72°; S2-C3-O4-C5 179°; C3-O4-C5-O6 0°; O4-C5-C7-O8 31°; C5-C7-O8-H17 -44°; hydrogen bond O10-H···O6 2.11 Å,15.4